# Computed bond strengths of CC(=O)ON1CC(CO)CC1=O (isolated molecules, 298.15 K, from a machine-learned potential, ±0.5 kcal/mol)

| bond | radicals formed | bond dissociation enthalpy (kcal/mol) |
| --- | --- | --- |
| N-O | CC([O])=O + O=C1CC(CO)C[N]1 | 59.3 |
| C-O | C[C]=O + [O]N1CC(CO)CC1=O | 69.6 |
| C-C | CC(=O)ON1C[CH]CC1=O + [CH2]O | 85.3 |
| C-H | CC(=O)ON1CC([CH]O)CC1=O + [H] | 93.4 |
| C-O | [CH2]C1CC(=O)N(OC(C)=O)C1 + [OH] | 94.4 |
| C-H | CC(=O)ON1[CH]C(CO)CC1=O + [H] | 94.7 |
| C-C | [CH3] + O=[C]ON1CC(CO)CC1=O | 95.8 |
| C-H | CC(=O)ON1CC(CO)[CH]C1=O + [H] | 97.0 |
| C-H | CC(=O)ON1C[C](CO)CC1=O + [H] | 97.7 |
| C-H | [CH2]C(=O)ON1CC(CO)CC1=O + [H] | 99.7 |
| O-H | CC(=O)ON1CC(C[O])CC1=O + [H] | 105.1 |